Computed positions (Å) and forces (eV/Å, ±0.009), a distorted molecule. Atoms in the order of the SMILES, hydrogens last

NC(=O)C[C@H](Cl)C(F)(F)F

Energy above the relaxed shape: 0.26 eV

atom,x (Å),y (Å),z (Å),Fx (eV/Å),Fy (eV/Å),Fz (eV/Å)
N1,-0.70,-1.70,-1.99,-0.01,2.60,3.13
C2,-0.19,-0.48,-1.52,-0.15,-1.10,-2.82
O3,0.44,0.23,-2.29,-0.34,-0.23,1.09
C4,-0.54,-0.10,-0.13,1.38,0.58,0.84
C5,0.71,0.55,0.53,-1.28,-1.47,1.14
Cl6,1.98,-0.68,0.87,-0.46,0.45,-0.25
C7,0.33,1.23,1.85,0.70,-0.89,-0.08
F8,-0.24,0.37,2.73,0.25,0.54,-0.56
F9,1.39,1.77,2.44,0.10,-0.09,0.19
F10,-0.52,2.21,1.61,-0.74,0.40,-0.08
H11,-0.48,-2.02,-2.86,0.76,-0.67,-2.42
H12,-1.10,-2.32,-1.34,-0.40,-0.71,0.51
H13,-1.31,0.66,-0.13,-0.30,0.12,-0.21
H14,-0.86,-0.94,0.47,-0.17,-0.34,0.20
H15,1.09,1.27,-0.14,0.68,0.83,-0.68